# Dissociation curves of C[C@@H](Cl)CCO and CC(=O)O (acetic acid), O···H (calculated, gas phase, molecules kept rigid in the shapes that they have in contact, zero with the same shapes far apart, ±0.1 kcal/mol)

distance (Å): energy (kcal/mol)
- 1.40: -4.3
- 1.60: -10.5
- 1.80: -11.8
- 2.00: -11.2
- 2.20: -9.8
- 2.50: -7.5
- 2.80: -5.6
- 3.30: -3.4
- 3.80: -2.2
- 4.80: -0.9
- 5.80: -0.5
- 7.80: -0.1